Molecules relaxed and distorted, calculated positions (Å). Atoms in the order of the SMILES, hydrogens last

**OCC[C@@H]1C[C@H]1C1CCC1**

Relaxed:
26
positions
O 1.323 3.017 0.657
C 2.185 1.932 0.344
C 2.078 0.792 1.342
C 0.698 0.190 1.381
C 0.520 -1.278 1.648
C 0.264 -0.728 0.271
C -1.130 -0.654 -0.260
C -1.682 -1.819 -1.115
C -2.411 -0.773 -1.988
C -1.425 0.288 -1.454
H 0.421 2.726 0.511
H 3.191 2.346 0.347
H 1.976 1.561 -0.665
H 2.361 1.155 2.332
H 2.799 0.019 1.060
H -0.079 0.828 1.786
H 1.415 -1.863 1.806
H -0.337 -1.591 2.226
H 1.022 -0.947 -0.475
H -1.824 -0.439 0.557
H -0.873 -2.298 -1.668
H -2.274 -2.584 -0.617
H -2.446 -0.940 -3.061
H -3.421 -0.592 -1.624
H -0.548 0.367 -2.098
H -1.804 1.286 -1.242

4.270 eV higher:
26
positions
O 1.365 2.911 0.765
C 2.293 1.896 0.262
C 2.165 0.756 1.353
C 0.645 0.159 1.423
C 0.551 -1.432 1.580
C 0.159 -0.779 0.339
C -1.209 -0.567 -0.259
C -1.757 -1.689 -1.024
C -2.403 -0.716 -1.832
C -1.437 0.247 -1.468
H 0.423 2.782 0.383
H 3.173 2.410 0.360
H 1.969 1.554 -0.672
H 2.283 1.003 2.335
H 2.891 0.027 1.016
H -0.137 0.809 1.764
H 1.478 -1.815 1.858
H -0.297 -1.552 2.233
H 1.113 -0.839 -0.436
H -1.856 -0.508 0.561
H -0.799 -2.249 -1.708
H -2.257 -2.550 -0.489
H -2.506 -0.916 -3.015
H -3.329 -0.615 -1.529
H -0.490 0.282 -2.288
H -1.661 1.272 -1.220

**O=P(O)(O)O/C=C\C(F)(F)F**

1.181 eV higher:
15
positions
O -1.817 0.805 2.010
P -0.360 1.047 1.642
O 0.070 2.437 1.273
O 0.637 0.521 2.765
O 0.062 0.017 0.530
C -0.806 -0.320 -0.547
C -0.360 -0.897 -1.657
C 0.962 -1.206 -1.977
F 1.137 -1.780 -3.149
F 1.852 -0.070 -1.980
F 1.681 -1.956 -1.070
H -0.477 3.106 1.591
H 0.461 -0.274 3.223
H -1.812 -0.084 -0.249
H -1.065 -1.127 -2.479

Relaxed:
15
positions
O -1.801 0.787 2.025
P -0.398 0.926 1.676
O 0.078 2.354 1.229
O 0.662 0.557 2.772
O 0.074 0.022 0.454
C -0.813 -0.320 -0.529
C -0.395 -0.885 -1.655
C 1.043 -1.164 -1.948
F 1.165 -1.746 -3.148
F 1.786 -0.053 -1.969
F 1.597 -1.987 -1.051
H -0.465 3.049 1.610
H 0.437 -0.245 3.252
H -1.854 -0.125 -0.311
H -1.113 -1.169 -2.407

**CC(C)CC[C@@H](F)Cl**

Relaxed:
20
positions
C -0.727 2.080 0.956
C 0.248 1.046 0.409
C 1.154 0.531 1.521
C -0.519 -0.086 -0.272
C 0.383 -1.105 -0.956
C -0.377 -2.088 -1.805
F 0.499 -2.897 -2.473
Cl -1.439 -3.125 -0.823
H -1.368 1.633 1.718
H -1.368 2.477 0.169
H -0.197 2.915 1.414
H 0.874 1.531 -0.348
H 0.568 -0.011 2.266
H 1.925 -0.141 1.147
H 1.654 1.358 2.025
H -1.197 0.345 -1.014
H -1.145 -0.590 0.468
H 0.972 -1.669 -0.235
H 1.078 -0.593 -1.628
H -1.019 -1.610 -2.542

2.010 eV higher:
20
positions
C -0.727 2.080 0.956
C 0.248 1.046 0.409
C 1.154 0.531 1.521
C -0.519 -0.086 -0.272
C 0.206 -0.935 -1.172
C -0.377 -2.088 -1.805
F 0.499 -2.897 -2.473
Cl -1.439 -3.125 -0.823
H -1.368 1.633 1.718
H -1.368 2.477 0.169
H -0.197 2.915 1.414
H 0.874 1.531 -0.348
H 0.568 -0.011 2.266
H 1.925 -0.141 1.147
H 1.654 1.358 2.025
H -1.197 0.345 -1.014
H -1.145 -0.590 0.468
H 0.972 -1.669 -0.235
H 1.078 -0.593 -1.628
H -1.019 -1.610 -2.542

**CC(=O)OCC(=O)C(N)=O**

0.376 eV higher:
17
positions
C 1.283 1.964 2.221
C 1.179 0.881 1.195
O 1.502 -0.267 1.337
O 0.665 1.363 0.038
C 0.455 0.381 -0.957
C -0.739 -0.479 -0.623
O -1.424 -0.333 0.357
C -1.046 -1.567 -1.656
N -2.071 -2.358 -1.301
O -0.395 -1.646 -2.681
H 1.688 1.617 3.011
H 0.285 2.338 2.444
H 1.868 2.792 1.827
H 1.326 -0.259 -1.087
H 0.269 0.907 -1.891
H -2.360 -3.100 -1.910
H -2.541 -2.187 -0.430

Relaxed:
17
positions
C 1.283 1.964 2.221
C 1.179 0.881 1.195
O 1.502 -0.267 1.337
O 0.665 1.363 0.038
C 0.455 0.381 -0.957
C -0.739 -0.479 -0.623
O -1.424 -0.333 0.357
C -1.046 -1.567 -1.656
N -2.071 -2.358 -1.301
O -0.395 -1.646 -2.681
H 1.743 1.569 3.119
H 0.285 2.338 2.444
H 1.868 2.792 1.827
H 1.326 -0.259 -1.087
H 0.269 0.907 -1.891
H -2.360 -3.100 -1.910
H -2.541 -2.187 -0.430

**Br/C=C/[C@@H]1C[C@@H]1c1ccco1**

Relaxed:
20
positions
Br -1.951 -3.901 -0.318
C -1.934 -2.286 0.652
C -1.436 -1.160 0.150
C -1.427 0.099 0.911
C -1.544 1.415 0.187
C -0.232 1.047 0.815
C 0.939 0.732 -0.008
C 2.256 0.600 0.298
C 2.925 0.267 -0.923
C 1.965 0.220 -1.876
O 0.745 0.506 -1.338
H -2.361 -2.376 1.638
H -1.018 -1.151 -0.848
H -1.881 0.049 1.891
H -2.125 2.199 0.647
H -1.589 1.372 -0.891
H 0.023 1.541 1.742
H 2.692 0.722 1.274
H 3.975 0.088 -1.070
H 1.976 0.017 -2.930

2.447 eV higher:
20
positions
Br -1.940 -3.918 -0.250
C -1.865 -2.412 0.610
C -1.427 -1.079 0.167
C -1.325 0.131 0.883
C -1.567 1.381 0.263
C -0.200 1.124 0.782
C 0.861 0.736 -0.016
C 2.195 0.611 0.364
C 2.887 0.297 -0.866
C 2.038 0.231 -1.828
O 0.689 0.529 -1.278
H -2.444 -2.438 1.576
H -0.936 -1.220 -0.819
H -1.912 0.065 1.905
H -2.061 2.243 0.640
H -1.559 1.324 -0.910
H -0.079 1.560 1.753
H 2.756 0.625 1.289
H 3.977 0.096 -1.094
H 2.082 0.030 -2.914

**C=C/C=C(\C(=C)C)C(=O)C1CCC1**

Relaxed:
29
positions
C -0.921 2.529 2.697
C -0.865 1.235 2.354
C -0.463 0.807 1.028
C -0.356 -0.472 0.604
C -0.608 -1.643 1.482
C 0.182 -1.884 2.532
C -1.776 -2.518 1.131
C 0.038 -0.765 -0.806
O 0.190 -1.918 -1.168
C 0.293 0.379 -1.756
C 1.646 1.133 -1.604
C 1.733 1.181 -3.143
C 0.707 0.028 -3.197
H -1.231 2.839 3.684
H -0.651 3.306 1.992
H -1.128 0.471 3.072
H -0.248 1.605 0.328
H 1.023 -1.244 2.760
H 0.008 -2.737 3.173
H -1.874 -3.333 1.847
H -2.700 -1.937 1.135
H -1.649 -2.936 0.135
H -0.539 1.084 -1.741
H 2.403 0.474 -1.180
H 1.645 2.074 -1.056
H 2.707 1.014 -3.597
H 1.313 2.108 -3.531
H -0.065 0.063 -3.961
H 1.188 -0.947 -3.214

4.671 eV higher:
29
positions
C -0.960 2.537 2.760
C -0.752 1.174 2.333
C -0.496 0.827 0.939
C -0.232 -0.469 0.633
C -0.651 -1.572 1.552
C 0.174 -1.936 2.654
C -1.821 -2.489 1.134
C -0.034 -0.769 -0.851
O 0.175 -1.963 -1.136
C 0.167 0.366 -1.739
C 1.700 1.235 -1.548
C 1.843 1.222 -3.071
C 0.670 -0.036 -3.148
H -1.415 2.773 3.755
H -0.719 3.327 1.902
H -1.093 0.449 3.030
H -0.270 1.547 0.304
H 1.092 -1.196 2.776
H 0.031 -2.709 3.118
H -1.881 -3.460 1.880
H -2.779 -1.796 1.316
H -1.708 -3.010 0.170
H -0.586 1.021 -1.725
H 2.399 0.534 -1.210
H 1.602 2.079 -1.084
H 2.676 1.044 -3.520
H 1.342 2.213 -3.440
H -0.083 -0.023 -3.927
H 1.138 -1.032 -3.145